Bond lengths and angles, calculated (isolated molecules, atoms numbered as in the SMILES, hydrogens last):

OCC[C@]12C[C@H](Cl)S[C@H]1CCO2

bond: length (Å)
- O1-C2: 1.413
- C2-C3: 1.523
- C3-C4: 1.526
- C4-C5: 1.519
- C5-C6: 1.515
- C6-Cl7: 1.779
- C6-S8: 1.815
- S8-C9: 1.825
- C9-C10: 1.524
- C10-C11: 1.517
- C11-O12: 1.433
- C9-C4: 1.541
- O12-C4: 1.445

angle: value (degrees)
- O1-C2-C3: 112.8
- C2-C3-C4: 114.2
- C3-C4-C5: 113.5
- C3-C4-C9: 112.0
- C3-C4-O12: 109.8
- C5-C4-C9: 108.7
- C5-C4-O12: 107.9
- C9-C4-O12: 104.5
- C4-C5-C6: 106.2
- C5-C6-Cl7: 112.3
- C5-C6-S8: 105.8
- Cl7-C6-S8: 110.7
- C6-S8-C9: 93.9
- S8-C9-C10: 112.7

OCC[C@]12C[C@@H](Cl)S[C@H]1CCO2

bond: length (Å)
- O1-C2: 1.412
- C2-C3: 1.523
- C3-C4: 1.527
- C4-C5: 1.525
- C5-C6: 1.520
- C6-Cl7: 1.802
- C6-S8: 1.798
- S8-C9: 1.824
- C9-C10: 1.525
- C10-C11: 1.516
- C11-O12: 1.431
- C9-C4: 1.541
- O12-C4: 1.440

angle: value (degrees)
- O1-C2-C3: 112.9
- C2-C3-C4: 114.2
- C3-C4-C5: 112.8
- C3-C4-C9: 111.7
- C3-C4-O12: 108.8
- C5-C4-C9: 108.7
- C5-C4-O12: 109.4
- C9-C4-O12: 105.1
- C4-C5-C6: 109.2
- C5-C6-Cl7: 112.0
- C5-C6-S8: 106.2
- Cl7-C6-S8: 113.6
- C6-S8-C9: 95.4
- S8-C9-C10: 113.0

OCC[C@]12C[C@@H](Cl)S[C@@H]1CCO2

bond: length (Å)
- O1-C2: 1.414
- C2-C3: 1.524
- C3-C4: 1.533
- C4-C5: 1.518
- C5-C6: 1.545
- C6-Cl7: 1.790
- C6-S8: 1.839
- S8-C9: 1.797
- C9-C10: 1.513
- C10-C11: 1.555
- C11-O12: 1.452
- C9-C4: 1.521
- O12-C4: 1.430

angle: value (degrees)
- O1-C2-C3: 113.1
- C2-C3-C4: 112.9
- C3-C4-C5: 111.7
- C3-C4-C9: 115.8
- C3-C4-O12: 110.0
- C5-C4-C9: 102.5
- C5-C4-O12: 116.0
- C9-C4-O12: 100.2
- C4-C5-C6: 104.9
- C5-C6-Cl7: 110.5
- C5-C6-S8: 109.4
- Cl7-C6-S8: 112.4
- C6-S8-C9: 89.4
- S8-C9-C10: 127.3

C[Si](C)(C)c1cccnc1CO

bond: length (Å)
- C1-Si2: 1.868
- Si2-C3: 1.868
- Si2-C4: 1.868
- Si2-C5: 1.886
- C5:C6: 1.396
- C6:C7: 1.392
- C7:C8: 1.382
- C8:N9: 1.337
- N9:C10: 1.332
- C10-C11: 1.514
- C11-O12: 1.402
- C10:C5: 1.409

angle: value (degrees)
- C1-Si2-C3: 110.3
- C1-Si2-C4: 108.7
- C1-Si2-C5: 109.6
- C3-Si2-C4: 108.6
- C3-Si2-C5: 111.8
- C4-Si2-C5: 107.9
- Si2-C5-C6: 119.4
- Si2-C5-C10: 124.8
- C6-C5-C10: 115.7
- C5-C6-C7: 120.9
- C6-C7-C8: 118.1
- C7-C8-N9: 122.7
- C8-N9-C10: 118.7
- N9-C10-C11: 113.8

CN1CCC[C@H](COC2CCCCC2)C[C@]1(N)OC1CCSCC1

bond: length (Å)
- C1-N2: 1.447
- N2-C3: 1.452
- C3-C4: 1.530
- C4-C5: 1.524
- C5-C6: 1.530
- C6-C7: 1.519
- C7-O8: 1.410
- O8-C9: 1.423
- C9-C10: 1.527
- C10-C11: 1.525
- C11-C12: 1.526
- C12-C13: 1.526
- C13-C14: 1.526
- C6-C15: 1.531
- C15-C16: 1.535
- C16-N17: 1.457
- C16-O18: 1.422
- O18-C19: 1.429
- C19-C20: 1.530
- C20-C21: 1.519
- C21-S22: 1.819
- S22-C23: 1.819
- C23-C24: 1.520
- C16-N2: 1.445
- C24-C19: 1.527
- C14-C9: 1.520

angle: value (degrees)
- C1-N2-C3: 114.6
- C1-N2-C16: 120.6
- C3-N2-C16: 117.3
- N2-C3-C4: 115.6
- C3-C4-C5: 114.8
- C4-C5-C6: 114.7
- C5-C6-C7: 110.1
- C5-C6-C15: 111.6
- C7-C6-C15: 110.6
- C6-C7-O8: 108.3
- C7-O8-C9: 114.4
- O8-C9-C10: 112.1
- O8-C9-C14: 106.2
- C10-C9-C14: 110.6

CN1CCC[C@H](COC2CCCCC2)C[C@@]1(N)OC1CCSCC1

bond: length (Å)
- C1-N2: 1.451
- N2-C3: 1.461
- C3-C4: 1.522
- C4-C5: 1.530
- C5-C6: 1.533
- C6-C7: 1.521
- C7-O8: 1.409
- O8-C9: 1.422
- C9-C10: 1.520
- C10-C11: 1.526
- C11-C12: 1.526
- C12-C13: 1.526
- C13-C14: 1.525
- C6-C15: 1.528
- C15-C16: 1.530
- C16-N17: 1.444
- C16-O18: 1.451
- O18-C19: 1.420
- C19-C20: 1.523
- C20-C21: 1.522
- C21-S22: 1.805
- S22-C23: 1.805
- C23-C24: 1.523
- C16-N2: 1.450
- C24-C19: 1.522
- C14-C9: 1.527

angle: value (degrees)
- C1-N2-C3: 113.5
- C1-N2-C16: 119.3
- C3-N2-C16: 114.3
- N2-C3-C4: 113.1
- C3-C4-C5: 112.7
- C4-C5-C6: 114.4
- C5-C6-C7: 108.6
- C5-C6-C15: 111.9
- C7-C6-C15: 108.9
- C6-C7-O8: 109.6
- C7-O8-C9: 114.2
- O8-C9-C10: 106.4
- O8-C9-C14: 112.1
- C10-C9-C14: 110.6